# Conformers, computed (gas phase, atoms numbered as in the SMILES, hydrogens last, ±0.1 kcal/mol)

## C=CC[C@@H](N)CS(C)(=O)=O

conformer,shape,relative energy (kcal/mol)
1,C1-C2-C3-C4 120°; C2-C3-C4-N5 174°; C3-C4-N5-H17 -62°; C3-C4-C6-S7 161°; C4-C6-S7-C8 174°; hydrogen bond N5-H···O9 2.23 Å,0.00
2,C1-C2-C3-C4 120°; C2-C3-C4-N5 177°; C3-C4-N5-H17 -159°; C3-C4-C6-S7 -175°; C4-C6-S7-C8 92°,0.48
3,C1-C2-C3-C4 -114°; C2-C3-C4-N5 61°; C3-C4-N5-H17 52°; C3-C4-C6-S7 159°; C4-C6-S7-C8 75°,0.54
4,C1-C2-C3-C4 115°; C2-C3-C4-N5 172°; C3-C4-N5-H17 46°; C3-C4-C6-S7 -80°; C4-C6-S7-C8 -89°,0.95
5,C1-C2-C3-C4 101°; C2-C3-C4-N5 -65°; C3-C4-N5-H17 -70°; C3-C4-C6-S7 59°; C4-C6-S7-C8 165°,1.30

## Nc1nnn(/C=C\S(N)(=O)=O)n1

conformer,shape,relative energy (kcal/mol)
1,H13-N1-C2-N3 -154°; N4-N5-C6-C7 168°; C6-C7-S8-N9 63°; C7-S8-N9-H17 -61°; hydrogen bond N9-H···N12 2.12 Å,0.00
2,H13-N1-C2-N3 159°; N4-N5-C6-C7 -27°; C6-C7-S8-N9 73°; C7-S8-N9-H17 71°; hydrogen bond N9-H···N4 2.19 Å,0.78
3,H13-N1-C2-N3 152°; N4-N5-C6-C7 -174°; C6-C7-S8-N9 -63°; C7-S8-N9-H17 92°; hydrogen bond N9-H···N12 2.30 Å,1.32
4,H13-N1-C2-N3 159°; N4-N5-C6-C7 -28°; C6-C7-S8-N9 77°; C7-S8-N9-H17 -89°,1.63
5,H13-N1-C2-N3 160°; N4-N5-C6-C7 171°; C6-C7-S8-N9 65°; C7-S8-N9-H17 -91°,1.98

## C=C(C)C1=C[C@@H](C=O)C1

conformer,shape,relative energy (kcal/mol)
1,C1-C2-C4-C5 179°; C5-C6-C7-O8 -128°,0.00
2,C1-C2-C4-C5 -10°; C5-C6-C7-O8 -127°,3.04

## C=C(C)CC#Cc1ccc(N)cc1

conformer,shape,relative energy (kcal/mol)
1,C1-C2-C4-C5 0°; C9-C10-N11-H23 26°,0.00
2,C1-C2-C4-C5 0°; C9-C10-N11-H23 157°,0.15
3,C1-C2-C4-C5 -120°; C9-C10-N11-H23 -26°,0.28